Calculated reaction thermochemistry (isolated molecules, 298.15 K, from a machine-learned potential, ±3 kJ/mol)

reaction: type, reaction enthalpy (kJ/mol)
CSC1CCC(=O)C(F)C1 + hydroxylamine (NO) -> CSC1CCC(=NO)C(F)C1 + water (O): oxime formation, -56.9
CSC1CCC(=O)C(N(C)C)C1 + methylamine (CN) -> CN=C1CCC(SC)CC1N(C)C + water (O): imine formation with methylamine, -10.2
CSC1CCC(=O)C(N)C1 + water (O) -> CSC1CCC(O)(O)C(N)C1: hydration of the carbonyl group, -44.4